Calculated reaction enthalpies from bond strengths (isolated molecules, 298.15 K, bond dissociation enthalpies in kcal/mol, ±0.5 kcal/mol)

CS(=O)(=O)COC(=O)C(O)O + hydrogen ([H][H]) -> water (O) + CS(=O)(=O)COC(=O)CO
Broken: O-C in CS(=O)(=O)COC(=O)C(O)O 84.7, H-H in hydrogen ([H][H]) 104.1
Formed: O-H in water (O) 118.6, C-H in CS(=O)(=O)COC(=O)CO 83.9
ΔH = 188.8 - 202.5 = -13.7 kcal/mol